# Effects of one substituent, computed (gas phase, 298.15 K, machine-learned potential, ±0.6 kcal/mol)

## Bond dissociation enthalpy

substituent: molecule, product, bond dissociation enthalpy (kcal/mol)
hydroxymethyl: OCc1ccccc1-c1ccccc1, OCc1[c]cccc1-c1ccccc1 + [H], 112.5
phenyl: c1ccc(-c2ccccc2-c2ccccc2)cc1, [c]1cccc(-c2ccccc2)c1-c1ccccc1 + [H], 112.7
mercapto: Sc1ccccc1-c1ccccc1, Sc1[c]cccc1-c1ccccc1 + [H], 113.0
carboxy: O=C(O)c1ccccc1-c1ccccc1, O=C(O)c1[c]cccc1-c1ccccc1 + [H], 113.6
ethynyl: C#Cc1ccccc1-c1ccccc1, C#Cc1[c]cccc1-c1ccccc1 + [H], 113.8

## Hydrogenation of the C#C bond to C=C with [H][H]

substituent: molecule, product, reaction enthalpy (kcal/mol)
methylsulfonyl: CCCC#CCS(C)(=O)=O, CCCC=CCS(C)(=O)=O, -40.6
trifluoromethyl: CCCC#CCC(F)(F)F, CCCC=CCC(F)(F)F, -40.4
formyl: CCCC#CCC=O, CCCC=CCC=O, -39.2
ethyl: CCCC#CCCC, CCCC=CCCC, -38.0
cyclopropyl: CCCC#CCC1CC1, CCCC=CCC1CC1, -37.9

benzyl: C(#CCc1ccccc1)CCc1ccccc1, C(=CCc1ccccc1)CCc1ccccc1, -41.2
hydroxymethyl: OCC#CCCc1ccccc1, OCC=CCCc1ccccc1, -41.0
methoxymethyl: COCC#CCCc1ccccc1, COCC=CCCc1ccccc1, -40.3
H: C#CCCc1ccccc1, C=CCCc1ccccc1, -39.9
allyl: C=CCC#CCCc1ccccc1, C=CCC=CCCc1ccccc1, -39.0